Isomers of C8H15O3P (computed, gas phase, 298.15 K, ±2 kJ/mol):

isomer: ΔH relative to the lowest isomer listed (kJ/mol)
- CP(C)[C@H](O)CC(=O)C[C@H]1CO1: 196
- CCCC(=O)OC(=O)CP(C)C: 0